Molecules relaxed and distorted, calculated positions (Å). Atoms in the order of the SMILES, hydrogens last

CC(=O)O[C@@H]1CC[C@@H]1Cl

Relaxed:
18
positions
C -1.493 2.101 1.477
C -1.327 0.690 1.003
O -1.870 -0.279 1.464
O -0.472 0.633 -0.040
C -0.278 -0.673 -0.576
C 0.784 -1.457 0.220
C 1.871 -0.858 -0.709
C 0.747 -0.597 -1.718
Cl 0.806 0.853 -2.726
H -0.522 2.518 1.739
H -1.905 2.707 0.673
H -2.155 2.118 2.335
H -1.239 -1.136 -0.774
H 0.838 -1.228 1.280
H 0.662 -2.529 0.084
H 2.257 0.077 -0.312
H 2.690 -1.493 -1.033
H 0.608 -1.445 -2.383

1.340 eV higher:
18
positions
C -1.457 2.118 1.495
C -1.297 0.654 1.023
O -1.794 -0.315 1.461
O -0.452 0.616 0.000
C -0.207 -0.699 -0.595
C 0.803 -1.547 0.183
C 1.796 -0.903 -0.674
C 0.689 -0.618 -1.769
Cl 0.792 0.897 -2.673
H -0.557 2.501 1.730
H -1.941 2.590 0.667
H -2.213 2.129 2.380
H -1.279 -1.231 -0.776
H 0.829 -1.244 1.273
H 0.653 -2.547 0.167
H 2.267 0.061 -0.385
H 2.684 -1.462 -1.094
H 0.551 -1.371 -2.445

O=C(CC1CCC1)OC[SiH3]

0.301 eV higher:
24
positions
O -0.481 -1.557 0.553
C -0.564 -0.643 -0.258
C -0.219 0.827 0.039
C 0.286 1.041 1.464
C 0.752 2.443 1.851
C 1.846 1.785 2.695
C 1.704 0.514 1.837
O -0.889 -0.869 -1.584
C -1.223 -2.188 -1.834
Si -1.743 -2.192 -3.662
H 0.528 1.140 -0.681
H -1.141 1.384 -0.161
H -0.459 0.667 2.171
H 0.011 3.063 2.364
H 1.139 2.945 0.986
H 1.519 1.607 3.708
H 2.866 2.253 2.738
H 2.347 0.488 0.953
H 1.720 -0.516 2.289
H -0.352 -2.812 -1.701
H -2.018 -2.584 -1.228
H -0.656 -1.682 -4.534
H -2.938 -1.388 -3.862
H -2.048 -3.582 -4.091

Relaxed:
24
positions
O -0.472 -1.560 0.563
C -0.534 -0.663 -0.236
C -0.231 0.785 0.042
C 0.275 1.012 1.447
C 0.744 2.430 1.837
C 1.859 1.772 2.681
C 1.680 0.498 1.828
O -0.898 -0.842 -1.524
C -1.217 -2.203 -1.878
Si -1.749 -2.207 -3.681
H 0.502 1.123 -0.693
H -1.142 1.357 -0.153
H -0.453 0.644 2.170
H 0.035 3.088 2.334
H 1.165 2.946 0.972
H 1.528 1.607 3.704
H 2.836 2.247 2.695
H 2.339 0.513 0.959
H 1.749 -0.472 2.312
H -0.346 -2.836 -1.711
H -2.005 -2.575 -1.222
H -0.652 -1.714 -4.534
H -2.937 -1.354 -3.860
H -2.076 -3.597 -4.051

COC(=O)CCP(C)(C)=O

Relaxed:
23
positions
C -0.574 -3.371 1.920
O -0.820 -1.967 2.041
C -0.034 -1.194 1.282
O 0.822 -1.631 0.553
C -0.351 0.263 1.481
C 0.436 1.179 0.550
P -0.318 1.315 -1.099
C 0.435 2.801 -1.786
C 0.332 -0.017 -2.118
O -1.795 1.357 -1.031
H -0.733 -3.695 0.895
H 0.447 -3.604 2.213
H -1.282 -3.849 2.586
H -1.424 0.405 1.341
H -0.136 0.494 2.526
H 0.423 2.191 0.958
H 1.476 0.861 0.470
H 0.100 3.665 -1.215
H 1.523 2.744 -1.754
H 0.111 2.917 -2.818
H -0.037 0.127 -3.133
H -0.019 -0.972 -1.741
H 1.420 -0.019 -2.119

1.608 eV higher:
23
positions
C -0.517 -3.381 1.951
O -0.797 -1.974 2.024
C -0.111 -1.240 1.363
O 0.820 -1.584 0.554
C -0.337 0.274 1.449
C 0.427 1.213 0.533
P -0.244 1.283 -1.165
C 0.430 2.762 -1.786
C 0.294 0.010 -2.093
O -1.757 1.350 -0.937
H -0.721 -3.665 0.841
H 0.473 -3.652 2.229
H -1.207 -3.847 2.561
H -1.400 0.415 1.358
H -0.166 0.504 2.512
H 0.419 2.187 0.986
H 1.488 0.855 0.437
H 0.092 3.692 -1.250
H 1.487 2.716 -1.808
H 0.134 2.830 -2.842
H 0.010 0.096 -3.142
H 0.004 -1.005 -1.766
H 1.443 -0.008 -2.125

FC(F)(F)CO[SiH2]c1ccc(Cl)cc1

1.858 eV higher:
22
positions
F 2.556 1.108 0.581
C 2.069 1.553 1.700
F 2.613 0.788 2.690
F 2.520 2.759 1.753
C 0.515 1.532 1.832
O -0.062 2.218 0.789
Si -0.152 1.763 -0.728
C -0.660 -0.018 -0.865
C -1.855 -0.548 -0.557
C -2.111 -1.911 -0.667
C -1.093 -2.720 -0.938
Cl -1.391 -4.506 -1.054
C 0.101 -2.305 -1.291
C 0.460 -0.989 -1.223
H 0.244 1.832 2.749
H 0.303 0.392 1.756
H -1.458 2.524 -1.159
H 0.890 2.157 -1.627
H -2.648 0.103 -0.327
H -3.124 -2.379 -0.397
H 1.019 -2.933 -1.641
H 1.422 -0.500 -1.490

Relaxed:
22
positions
F 2.510 1.069 0.560
C 2.061 1.561 1.724
F 2.614 0.846 2.708
F 2.507 2.811 1.823
C 0.553 1.478 1.805
O -0.057 2.240 0.808
Si -0.281 1.791 -0.764
C -0.606 -0.032 -0.878
C -1.867 -0.558 -0.567
C -2.117 -1.923 -0.618
C -1.087 -2.781 -0.986
Cl -1.385 -4.482 -1.051
C 0.175 -2.298 -1.304
C 0.405 -0.928 -1.246
H 0.256 1.865 2.778
H 0.285 0.420 1.744
H -1.453 2.564 -1.203
H 0.901 2.116 -1.582
H -2.675 0.106 -0.286
H -3.091 -2.325 -0.382
H 0.959 -2.984 -1.589
H 1.391 -0.554 -1.493

C#CCC(Cl)(OC)OC

Relaxed:
18
positions
C 0.316 -0.347 -3.025
C 0.444 -0.770 -1.905
C 0.566 -1.293 -0.547
C 0.323 -0.209 0.501
Cl 0.319 -1.120 2.147
O -0.851 0.479 0.391
C -2.034 -0.297 0.251
O 1.367 0.651 0.477
C 1.242 1.807 1.305
H 0.215 0.029 -4.012
H -0.138 -2.107 -0.390
H 1.566 -1.684 -0.370
H -2.065 -0.782 -0.725
H -2.859 0.403 0.331
H -2.103 -1.037 1.047
H 1.000 1.513 2.325
H 0.476 2.475 0.919
H 2.213 2.287 1.276

0.255 eV higher:
18
positions
C 0.316 -0.347 -3.025
C 0.444 -0.770 -1.905
C 0.566 -1.293 -0.547
C 0.323 -0.209 0.501
Cl 0.319 -1.120 2.147
O -0.851 0.479 0.391
C -2.034 -0.297 0.251
O 1.367 0.651 0.477
C 1.319 1.845 1.303
H 0.215 0.029 -4.012
H -0.138 -2.107 -0.390
H 1.566 -1.684 -0.370
H -2.065 -0.782 -0.725
H -2.859 0.403 0.331
H -2.103 -1.037 1.047
H 1.000 1.513 2.325
H 0.476 2.475 0.919
H 2.213 2.287 1.276

CC(C)C1=CCC[C@@H]1[N+](=O)[O-]

Relaxed:
24
positions
C 1.558 1.971 -0.573
C 0.238 1.450 -0.023
C 0.006 1.969 1.397
C 0.159 -0.047 -0.064
C 1.099 -0.930 -0.419
C 0.624 -2.354 -0.385
C -0.727 -2.249 0.341
C -1.126 -0.780 0.259
N -2.092 -0.515 -0.878
O -2.844 0.440 -0.745
O -2.029 -1.229 -1.865
H 1.565 3.060 -0.563
H 2.394 1.627 0.037
H 1.722 1.639 -1.597
H -0.574 1.835 -0.650
H 0.018 3.058 1.408
H -0.956 1.646 1.794
H 0.791 1.613 2.064
H 2.095 -0.656 -0.734
H 0.508 -2.740 -1.398
H 1.319 -3.012 0.137
H -0.601 -2.493 1.395
H -1.490 -2.902 -0.073
H -1.650 -0.402 1.131

9.650 eV higher:
24
positions
C 1.412 1.878 -0.595
C 0.326 1.471 -0.120
C 0.098 2.036 1.328
C 0.094 -0.168 -0.188
C 1.066 -0.802 -0.396
C 0.571 -2.332 -0.268
C -0.638 -2.351 0.322
C -1.239 -0.712 0.134
N -2.063 -0.558 -1.025
O -2.894 0.317 -0.827
O -2.162 -1.253 -1.796
H 1.678 3.182 -0.435
H 2.570 1.692 -0.008
H 1.779 1.653 -1.705
H -0.611 1.831 -0.726
H 0.075 3.039 1.455
H -1.039 1.547 1.842
H 0.836 1.591 1.910
H 2.205 -0.677 -0.793
H 0.516 -2.875 -1.320
H 1.322 -3.102 0.147
H -0.723 -2.504 1.385
H -1.468 -2.953 -0.101
H -1.690 -0.409 1.200